Bond dissociation enthalpies, computed (isolated molecules, 298.15 K, some bonds left out, ±0.5 kcal/mol)

CP(C)CC(=O)NO:

bond: radicals formed | bond dissociation enthalpy (kcal/mol)
- N-O: CP(C)CC([NH])=O + hydroxyl radical, [OH] | 70.4
- C-P: C[P]C + [CH2]C(=O)NO | 70.5
- C-P: methyl radical, [CH3] + C[P]CC(=O)NO | 74.8
- O-H: CP(C)CC(=O)N[O] + hydrogen atom, [H] | 77.5
- C-N: CP(C)C[C]=O + [NH]O | 78.0
- N-H: CP(C)CC(=O)[N]O + hydrogen atom, [H] | 84.2
- C-H: CP(C)[CH]C(=O)NO + hydrogen atom, [H] | 90.7
- C-H: [CH2]P(C)CC(=O)NO + hydrogen atom, [H] | 98.1

CS(=O)(=O)CC(=O)NO:

- C-S: C[S](=O)=O + [CH2]C(=O)NO | 67.7
- N-O: CS(=O)(=O)CC([NH])=O + hydroxyl radical, [OH] | 72.4
- C-S: methyl radical, [CH3] + O=C(C[S](=O)=O)NO | 75.1
- O-H: CS(=O)(=O)CC(=O)N[O] + hydrogen atom, [H] | 81.7
- C-N: CS(=O)(=O)C[C]=O + [NH]O | 82.3
- N-H: CS(=O)(=O)CC(=O)[N]O + hydrogen atom, [H] | 88.7
- C-H: CS(=O)(=O)[CH]C(=O)NO + hydrogen atom, [H] | 99.0
- C-H: [CH2]S(=O)(=O)CC(=O)NO + hydrogen atom, [H] | 104.8

CS(=O)CC(=O)NO:

- C-S: C[S]=O + [CH2]C(=O)NO | 53.0
- C-S: methyl radical, [CH3] + O=[S]CC(=O)NO | 57.9
- N-O: CS(=O)CC([NH])=O + hydroxyl radical, [OH] | 72.9
- C-N: CS(=O)C[C]=O + [NH]O | 83.3
- O-H: CS(=O)CC(=O)N[O] + hydrogen atom, [H] | 84.2
- N-H: CS(=O)CC(=O)[N]O + hydrogen atom, [H] | 90.9
- C-H: CS(=O)[CH]C(=O)NO + hydrogen atom, [H] | 96.8
- C-H: [CH2]S(=O)CC(=O)NO + hydrogen atom, [H] | 102.5

N#CCC(=O)NO:

- N-O: N#CCC([NH])=O + hydroxyl radical, [OH] | 72.1
- O-H: N#CCC(=O)N[O] + hydrogen atom, [H] | 80.4
- C-N: N#CC[C]=O + [NH]O | 80.5
- N-H: N#CCC(=O)[N]O + hydrogen atom, [H] | 88.5
- C-H: N#C[CH]C(=O)NO + hydrogen atom, [H] | 91.4
- C-C: [C]#N + [CH2]C(=O)NO | 114.1

NC(=O)CC(=O)NO:

- N-O: [NH]C(=O)CC(N)=O + hydroxyl radical, [OH] | 72.1
- O-H: NC(=O)CC(=O)N[O] + hydrogen atom, [H] | 80.3
- C-N: NC(=O)C[C]=O + [NH]O | 80.4
- C-C: N[C]=O + [CH2]C(=O)NO | 84.8
- N-H: NC(=O)CC(=O)[N]O + hydrogen atom, [H] | 87.2
- C-H: NC(=O)[CH]C(=O)NO + hydrogen atom, [H] | 92.8
- C-N: amino radical, [NH2] + O=[C]CC(=O)NO | 101.7
- N-H: [NH]C(=O)CC(=O)NO + hydrogen atom, [H] | 114.1

NCCC(=O)NO:

- N-O: [NH]C(=O)CCN + hydroxyl radical, [OH] | 72.1
- O-H: NCCC(=O)N[O] + hydrogen atom, [H] | 79.6
- C-N: NCC[C]=O + [NH]O | 80.2
- C-C: [CH2]N + [CH2]C(=O)NO | 81.5
- N-H: NCCC(=O)[N]O + hydrogen atom, [H] | 86.8
- C-N: amino radical, [NH2] + [CH2]CC(=O)NO | 88.9
- C-H: N[CH]CC(=O)NO + hydrogen atom, [H] | 93.2
- C-H: NC[CH]C(=O)NO + hydrogen atom, [H] | 95.4
- N-H: [NH]CCC(=O)NO + hydrogen atom, [H] | 100.7